Calculated conformers (gas phase, atoms numbered as in the SMILES, hydrogens last, ±0.1 kcal/mol)

**C#C[C@@H]1C[C@@H](S(N)(=O)=O)C[C@H](OC)N1**

| conformer | shape | ΔE (kcal/mol) |
| --- | --- | --- |
| 1 | C4-C5-S6-N7 -64°; C5-S6-N7-H20 122°; C10-C11-O12-C13 173°; C2 on C3 axial; S6 on C5 equatorial; O12 on C11 axial | 0.00 |
| 2 | C4-C5-S6-N7 -63°; C5-S6-N7-H20 -111°; C10-C11-O12-C13 74°; C2 on C3 axial; S6 on C5 equatorial; O12 on C11 axial | 1.48 |
| 3 | C4-C5-S6-N7 -174°; C5-S6-N7-H20 -124°; C10-C11-O12-C13 74°; C2 on C3 axial; S6 on C5 equatorial; O12 on C11 axial | 1.78 |
| 4 | C4-C5-S6-N7 -63°; C5-S6-N7-H20 121°; C10-C11-O12-C13 167°; C2 on C3 equatorial; S6 on C5 axial; O12 on C11 equatorial | 2.47 |

**C#C[C@@H]1C[C@H](S(N)(=O)=O)C[C@@H](OC)N1**

| conformer | shape | ΔE (kcal/mol) |
| --- | --- | --- |
| 1 | C4-C5-S6-N7 -62°; C5-S6-N7-H20 115°; C10-C11-O12-C13 -175°; C2 on C3 equatorial; S6 on C5 equatorial; O12 on C11 axial | 0.00 |
| 2 | C4-C5-S6-N7 175°; C5-S6-N7-H20 -114°; C10-C11-O12-C13 -175°; C2 on C3 equatorial; S6 on C5 equatorial; O12 on C11 axial | 0.19 |
| 3 | C4-C5-S6-N7 -63°; C5-S6-N7-H20 116°; C10-C11-O12-C13 -71°; C2 on C3 equatorial; S6 on C5 equatorial; O12 on C11 axial | 0.70 |
| 4 | C4-C5-S6-N7 174°; C5-S6-N7-H20 122°; C10-C11-O12-C13 -72°; C2 on C3 equatorial; S6 on C5 equatorial; O12 on C11 axial | 1.23 |
| 5 | C4-C5-S6-N7 62°; C5-S6-N7-H20 -118°; C10-C11-O12-C13 -171°; C2 on C3 equatorial; S6 on C5 equatorial; O12 on C11 axial | 1.44 |